Distorted molecules: calculated positions (Å) and forces (eV/Å, ±0.009); atoms in the order of the SMILES, hydrogens last

## C[C@H]1CC[C@@H]([S@](C)=O)C1

Energy above the relaxed shape: 4.00 eV

23
positions, forces
C -1.79 -0.58 2.13 0.32 -0.10 -4.61
C -0.60 0.39 1.39 -4.69 -6.05 -0.55
C 0.69 -0.22 1.64 2.71 7.58 2.52
C 1.47 0.73 0.59 3.55 -7.58 1.10
C 0.63 0.68 -0.60 1.60 3.48 -2.82
S 1.38 -0.51 -1.72 1.18 4.99 -2.73
C 0.18 -0.20 -3.01 3.81 0.94 -5.19
O 1.13 -1.83 -1.30 -1.02 -4.84 2.03
C -0.72 0.26 -0.15 -1.56 2.57 0.73
H -2.78 -0.23 1.63 1.38 -0.37 1.69
H -1.66 -0.48 3.21 -0.51 -0.50 -0.39
H -1.67 -1.67 1.58 0.00 2.33 2.07
H -0.85 1.29 1.77 0.16 3.29 1.06
H 1.05 0.14 2.70 -0.44 -1.29 -1.66
H 0.82 -1.19 1.46 0.19 -3.58 -0.70
H 2.56 0.18 0.47 -2.27 1.13 -0.33
H 1.79 1.58 0.97 0.49 4.28 1.75
H 0.82 1.78 -1.16 -1.07 -2.93 1.06
H 0.36 0.90 -3.50 -1.03 -2.37 1.72
H -0.76 -0.53 -2.71 -1.54 -0.03 0.16
H 0.58 -0.86 -4.01 -1.28 1.31 2.93
H -0.81 -0.78 -0.32 -0.59 -1.09 -0.59
H -1.51 0.91 -0.66 0.61 -1.17 0.75

Bond to hydrogen, length, relaxed length, force on H away from its neighbour:
C1–H10 1.16 1.10 -2.01
C1–H11 1.09 1.09 -0.49
C1–H12 1.23 1.08 -3.00
C2–H13 1.01 1.09 3.30
C3–H14 1.18 1.09 -2.03
C3–H15 1.00 1.09 3.64
C4–H16 1.23 1.09 -2.49
C4–H17 0.98 1.09 4.53
C5–H18 1.25 1.09 -3.22
C7–H19 1.22 1.09 -2.99
C7–H20 1.04 1.09 1.45
C7–H21 1.26 1.09 -3.41
C9–H22 1.06 1.10 1.22
C9–H23 1.14 1.09 -1.42

## CS/C=C/C(=O)OCCl

Energy above the relaxed shape: 8.96 eV

16
positions, forces
C 0.47 -3.55 0.79 -1.22 -5.25 3.66
S 1.48 -2.25 1.14 -1.11 3.99 -2.24
C 0.34 -0.91 0.19 3.97 -2.17 2.65
C 0.95 0.38 0.21 -18.98 -7.79 -6.97
C -0.30 1.10 -0.33 29.82 11.57 13.68
O -1.10 0.80 -0.83 -26.52 -9.16 -14.73
O 0.29 2.56 -0.55 3.46 -7.03 3.71
C -0.59 3.30 -0.98 -3.27 5.44 -3.48
Cl -1.59 4.07 0.36 -0.88 -0.22 0.23
H -0.57 -3.60 1.48 3.00 -0.09 -0.87
H 1.37 -4.41 1.06 -3.23 1.46 -0.32
H -0.01 -3.95 -0.08 0.72 0.72 -1.79
H -0.64 -1.55 -0.15 2.46 2.65 0.63
H 1.71 0.59 0.58 12.32 4.00 5.95
H -1.27 2.85 -1.81 0.74 1.20 1.44
H 0.05 4.17 -1.18 -1.28 0.69 -1.56

Bond to hydrogen, length, relaxed length, force on H away from its neighbour:
C1–H10 1.25 1.08 -2.97
C1–H11 1.27 1.08 -3.34
C1–H12 1.07 1.09 0.86
C3–H13 1.22 1.08 -3.55
C4–H14 0.87 1.08 14.24
C8–H15 1.16 1.08 -1.92
C8–H16 1.10 1.08 0.08

## N#CC/C=C\c1cccc(C(F)(F)F)c1

Energy above the relaxed shape: 0.28 eV

23
positions, forces
N -1.65 2.70 3.48 0.00 0.00 0.01
C -1.75 2.53 2.34 0.01 -0.01 -0.03
C -1.86 2.28 0.90 -0.02 0.01 0.02
C -2.53 0.97 0.60 0.02 -0.01 -0.01
C -1.91 -0.15 0.23 -0.03 0.01 0.01
C -0.45 -0.35 0.11 0.02 0.01 -0.02
C 0.45 0.11 1.07 -0.03 0.01 0.02
C 1.81 -0.10 0.93 0.03 0.01 -0.03
C 2.30 -0.79 -0.17 -0.06 0.01 0.01
C 1.41 -1.28 -1.12 -0.09 -0.17 0.40
C 1.93 -2.00 -2.33 -0.88 -2.44 3.35
F 2.16 -1.21 -3.26 1.04 3.72 -4.30
F 1.06 -2.90 -2.79 -0.41 -0.61 0.12
F 3.07 -2.64 -2.08 0.37 -0.52 0.40
C 0.05 -1.07 -0.98 0.02 0.01 0.03
H -0.85 2.31 0.47 0.01 -0.01 0.00
H -2.43 3.10 0.46 -0.01 0.00 0.00
H -3.61 0.97 0.66 -0.01 0.00 0.01
H -2.52 -1.00 -0.04 0.00 0.01 0.00
H 0.08 0.62 1.95 0.00 0.00 0.00
H 2.49 0.26 1.68 0.00 0.00 0.01
H 3.36 -0.97 -0.28 0.01 -0.01 0.01
H -0.63 -1.46 -1.72 -0.01 -0.01 0.00

Bond to hydrogen, length, relaxed length, force on H away from its neighbour:
C3–H16 1.10 1.10 0.01
C3–H17 1.09 1.09 0.01
C4–H18 1.08 1.08 0.01
C5–H19 1.08 1.08 -0.01
C7–H20 1.08 1.08 0.00
C8–H21 1.07 1.07 0.01
C9–H22 1.08 1.08 0.01
C15–H23 1.08 1.08 0.01

## C#CC/C=C/C=C/c1ccc(C(F)(F)F)cc1

Energy above the relaxed shape: 0.57 eV

28
positions, forces
C -3.21 5.07 0.23 0.00 0.01 0.00
C -2.07 5.04 0.62 0.00 0.00 -0.01
C -0.68 4.99 1.08 0.00 -0.02 0.01
C -0.03 3.64 0.95 0.04 0.05 0.02
C -0.61 2.54 0.45 -0.04 -0.06 -0.01
C 0.06 1.26 0.35 0.00 0.02 0.00
C -0.53 0.16 -0.14 0.01 -0.02 0.00
C 0.06 -1.16 -0.28 0.65 0.27 0.41
C -0.65 -2.16 -0.96 0.20 -1.03 -0.25
C -0.13 -3.43 -1.14 2.42 -0.11 1.20
C 1.25 -3.76 -0.56 -6.93 1.18 -3.12
C 1.67 -5.12 -0.77 1.39 -1.19 0.33
F 1.07 -5.98 0.07 -0.13 -0.03 -0.07
F 1.46 -5.59 -2.01 -0.14 0.25 0.15
F 2.98 -5.19 -0.54 0.62 -0.58 -0.02
C 1.85 -2.77 0.08 2.40 0.54 1.37
C 1.32 -1.49 0.24 -0.75 0.50 -0.21
H -4.21 5.11 -0.11 0.00 0.00 0.00
H -0.65 5.30 2.13 0.00 0.00 0.00
H -0.10 5.73 0.53 0.00 0.00 -0.01
H 1.00 3.59 1.29 -0.01 -0.01 -0.01
H -1.64 2.59 0.11 0.01 0.00 0.00
H 1.09 1.22 0.70 0.00 0.00 0.00
H -1.56 0.25 -0.49 -0.02 0.00 -0.01
H -1.62 -1.92 -1.37 0.00 -0.03 -0.01
H -0.69 -4.18 -1.67 0.08 -0.06 0.02
H 2.82 -3.01 0.48 0.19 0.34 0.21
H 1.89 -0.76 0.79 0.01 -0.04 0.00

Bond to hydrogen, length, relaxed length, force on H away from its neighbour:
C1–H18 1.06 1.06 0.00
C3–H19 1.10 1.10 0.00
C3–H20 1.09 1.09 0.01
C4–H21 1.09 1.09 -0.01
C5–H22 1.09 1.09 -0.01
C6–H23 1.09 1.09 0.00
C7–H24 1.09 1.09 0.02
C9–H25 1.08 1.08 0.00
C10–H26 1.08 1.08 -0.01
C16–H27 1.08 1.08 0.17
C17–H28 1.08 1.08 -0.02